Computed proton affinities (isolated molecules, 298.15 K, ±0.6 kcal/mol)

**CC(C)(C)c1cccnc1C1CC1**

ion formed,atom,proton affinity (kcal/mol)
CC(C)(C)c1ccc[nH+]c1C1CC1,N,231.4

**COC(=O)c1ccc(-c2ccccc2)cn1**

ion formed,atom,proton affinity (kcal/mol)
COC(=O)c1ccc(-c2ccccc2)c[nH+]1,N,229.5
COC(=[OH+])c1ccc(-c2ccccc2)cn1,O,215.6

**O=C(CC1CO1)OC(=O)CC(F)(F)F**

ion formed,atom,proton affinity (kcal/mol)
O=C(CC(F)(F)F)OC(=[OH+])CC1CO1,O,200.3
O=C(CC1C[OH+]1)OC(=O)CC(F)(F)F,O,199.9
O=C(CC1CO1)OC(=[OH+])CC(F)(F)F,O,193.2

**COc1cc(Cc2ccn[nH]2)c(CNc2ncncn2)cc1Cl**

ion formed,atom,proton affinity (kcal/mol)
COc1cc(Cc2cc[nH+][nH]2)c(CNc2ncncn2)cc1Cl,N,231.3
COc1cc(Cc2ccn[nH]2)c(CNc2nc[nH+]cn2)cc1Cl,N,228.8
COc1cc(Cc2ccn[nH]2)c(CNc2ncnc[nH+]2)cc1Cl,N,220.4
COc1cc(Cc2ccn[nH]2)c(C[NH2+]c2ncncn2)cc1Cl,N,211.3
C[OH+]c1cc(Cc2ccn[nH]2)c(CNc2ncncn2)cc1Cl,O,188.0

**Cc1ccc([SiH2]CC(N)=O)cc1**

ion formed,atom,proton affinity (kcal/mol)
Cc1ccc([SiH2]CC(N)=[OH+])cc1,O,220.1

**O=Cc1c[nH]c2cc(S)ccc12**

ion formed,atom,proton affinity (kcal/mol)
[OH+]=Cc1c[nH]c2cc(S)ccc12,O,215.6
O=Cc1c[nH]c2cc([SH2+])ccc12,S,192.6